Calculated bonds broken and formed (gas phase, 298.15 K, bond dissociation enthalpies in kcal/mol, ±0.5 kcal/mol)

NCSC(=O)CBr + bromine, BrBr -> O=C(CBr)SCBr + NBr; broken C-N in NCSC(=O)CBr 82.9, Br-Br in bromine, BrBr 46.0; formed C-Br in O=C(CBr)SCBr 61.7, N-Br in NBr 52.1; ΔH 128.9 - 113.8 = 15.1 kcal/mol

O=CCC=NCC=O + chlorine, ClCl -> O=CCN=CCl + O=CCCl; broken C-C in O=CCC=NCC=O 83.1, Cl-Cl in chlorine, ClCl 57.8; formed C-Cl in O=CCN=CCl 87.3, C-Cl in O=CCCl 74.6; ΔH 140.9 - 161.9 = -21.0 kcal/mol

NC(=O)c1ccc(N)s1 + chlorine, ClCl -> NCl + NC(=O)c1ccc(Cl)s1; broken N-C in NC(=O)c1ccc(N)s1 106.1, Cl-Cl in chlorine, ClCl 57.8; formed N-Cl in NCl 61.3, C-Cl in NC(=O)c1ccc(Cl)s1 97.6; ΔH 163.9 - 158.9 = 5.0 kcal/mol

O=C(CBr)CC1CC1 + hydrogen fluoride, F -> O=C(CF)CC1CC1 + hydrogen bromide, Br; broken C-Br in O=C(CBr)CC1CC1 63.1, F-H in hydrogen fluoride, F 136.3; formed C-F in O=C(CF)CC1CC1 104.7, Br-H in hydrogen bromide, Br 87.2; ΔH 199.4 - 191.9 = 7.5 kcal/mol